Bond lengths and angles (computed, gas phase, atoms numbered as in the SMILES, hydrogens last):

C=Cc1cc(N)cc2ccccc12:

bond: length (Å)
C1=C2: 1.336
C2-C3: 1.473
C3:C4: 1.375
C4:C5: 1.415
C5-N6: 1.397
C5:C7: 1.374
C7:C8: 1.414
C8:C9: 1.418
C9:C10: 1.371
C10:C11: 1.410
C11:C12: 1.373
C12:C13: 1.416
C13:C3: 1.430
C13:C8: 1.420

angle: value (degrees)
C1-C2-C3: 124.2
C2-C3-C4: 119.8
C2-C3-C13: 120.7
C4-C3-C13: 119.5
C3-C4-C5: 122.0
C4-C5-N6: 118.7
C4-C5-C7: 119.2
N6-C5-C7: 122.0
C5-C7-C8: 120.7
C7-C8-C9: 120.9
C7-C8-C13: 120.1
C9-C8-C13: 118.9
C8-C9-C10: 121.0
C9-C10-C11: 120.1

S[C@H]1CC[C@@H](Br)CC1:

bond: length (Å)
S1-C2: 1.815
C2-C3: 1.525
C3-C4: 1.526
C4-C5: 1.519
C5-Br6: 1.969
C5-C7: 1.519
C7-C8: 1.526
C8-C2: 1.524

angle: value (degrees)
S1-C2-C3: 112.2
S1-C2-C8: 112.2
C3-C2-C8: 111.1
C2-C3-C4: 111.0
C3-C4-C5: 112.6
C4-C5-Br6: 109.9
C4-C5-C7: 112.0
Br6-C5-C7: 109.8
C5-C7-C8: 112.6
C7-C8-C2: 111.0

S[C@H]1CC[C@H](Br)CC1:

bond: length (Å)
S1-C2: 1.816
C2-C3: 1.524
C3-C4: 1.530
C4-C5: 1.516
C5-Br6: 1.956
C5-C7: 1.516
C7-C8: 1.530
C8-C2: 1.524

angle: value (degrees)
S1-C2-C3: 112.2
S1-C2-C8: 112.2
C3-C2-C8: 110.9
C2-C3-C4: 111.2
C3-C4-C5: 110.0
C4-C5-Br6: 109.8
C4-C5-C7: 111.8
Br6-C5-C7: 109.8
C5-C7-C8: 110.0
C7-C8-C2: 111.2

N#C[C@@](N)(CC(=O)O)C(F)(F)F:

bond: length (Å)
N1#C2: 1.156
C2-C3: 1.486
C3-N4: 1.447
C3-C5: 1.530
C5-C6: 1.506
C6=O7: 1.204
C6-O8: 1.340
C3-C9: 1.538
C9-F10: 1.333
C9-F11: 1.327
C9-F12: 1.333

angle: value (degrees)
N1-C2-C3: 178.3
C2-C3-N4: 113.7
C2-C3-C5: 109.6
C2-C3-C9: 107.1
N4-C3-C5: 110.6
N4-C3-C9: 107.5
C5-C3-C9: 108.2
C3-C5-C6: 112.9
C5-C6-O7: 125.8
C5-C6-O8: 110.9
O7-C6-O8: 123.3
C3-C9-F10: 110.5
C3-C9-F11: 111.2
C3-C9-F12: 111.0

FC(F)(F)c1cncc2snnc12:

bond: length (Å)
F1-C2: 1.336
C2-F3: 1.333
C2-F4: 1.334
C2-C5: 1.502
C5:C6: 1.378
C6:N7: 1.353
N7:C8: 1.318
C8:C9: 1.405
C9:S10: 1.704
S10:N11: 1.711
N11:N12: 1.270
N12:C13: 1.381
C13:C5: 1.403
C13:C9: 1.397

angle: value (degrees)
F1-C2-F3: 107.5
F1-C2-F4: 107.5
F1-C2-C5: 111.2
F3-C2-F4: 107.7
F3-C2-C5: 111.4
F4-C2-C5: 111.4
C2-C5-C6: 121.8
C2-C5-C13: 121.1
C6-C5-C13: 117.1
C5-C6-N7: 124.2
C6-N7-C8: 118.9
N7-C8-C9: 121.5
C8-C9-S10: 133.1
C8-C9-C13: 119.3

CCc1ccnnc1C(C)(C)C:

bond: length (Å)
C1-C2: 1.529
C2-C3: 1.508
C3:C4: 1.382
C4:C5: 1.387
C5:N6: 1.326
N6:N7: 1.330
N7:C8: 1.338
C8-C9: 1.531
C9-C10: 1.534
C9-C11: 1.535
C9-C12: 1.530
C8:C3: 1.415

angle: value (degrees)
C1-C2-C3: 111.6
C2-C3-C4: 117.1
C2-C3-C8: 127.1
C4-C3-C8: 115.8
C3-C4-C5: 119.4
C4-C5-N6: 122.7
C5-N6-N7: 118.6
N6-N7-C8: 122.2
N7-C8-C9: 114.1
N7-C8-C3: 121.3
C9-C8-C3: 124.6
C8-C9-C10: 111.2
C8-C9-C11: 109.7
C8-C9-C12: 110.7